Distorted molecules, computed positions (Å), relaxed positions (Å), forces (eV/Å, ±0.009) and work on the way back, half of force times distance (eV). Atoms in the order of the SMILES, hydrogens last

N#Cc1ccc(COC(=O)/C=C/Br)cc1

atom	x (Å)	y (Å)	z (Å)	x0 (Å)	y0 (Å)	z0 (Å)	Fx (eV/Å)	Fy (eV/Å)	Fz (eV/Å)	work (eV)
N1	-1.23	5.11	-1.89	-1.23	5.11	-1.89	0.01	-0.06	0.04	0.00
C2	-1.02	4.15	-1.27	-1.02	4.15	-1.27	-0.03	0.05	-0.03	0.00
C3	-0.76	2.96	-0.52	-0.76	2.96	-0.52	0.08	-0.04	0.01	0.00
C4	-1.81	2.28	0.10	-1.81	2.28	0.10	-0.35	-0.13	0.13	0.00
C5	-1.55	1.14	0.83	-1.55	1.14	0.83	-3.03	-1.97	1.80	0.00
C6	-0.25	0.65	0.96	-0.25	0.65	0.96	-0.29	-0.23	0.20	0.00
C7	0.00	-0.60	1.74	0.00	-0.60	1.74	0.05	-0.05	-0.01	0.00
O8	-0.23	-1.78	0.93	-0.23	-1.78	0.93	0.02	0.03	0.01	0.00
C9	0.80	-2.16	0.16	0.80	-2.16	0.16	-0.05	-0.04	0.00	0.00
O10	1.87	-1.61	0.14	1.87	-1.61	0.14	0.03	0.02	-0.01	0.00
C11	0.43	-3.35	-0.63	0.43	-3.35	-0.63	-0.02	0.03	0.03	0.00
C12	1.34	-3.89	-1.45	1.34	-3.89	-1.45	0.04	-0.02	-0.04	0.00
Br13	1.00	-5.39	-2.50	1.00	-5.39	-2.50	0.00	0.01	0.01	0.00
C14	0.80	1.33	0.34	0.80	1.33	0.34	-0.05	0.06	-0.02	0.00
C15	0.55	2.49	-0.39	0.55	2.49	-0.39	0.01	0.03	-0.03	0.00
H16	-2.82	2.66	0.00	-2.82	2.66	0.00	0.03	0.01	-0.01	0.00
H17	-2.61	0.45	1.45	-2.37	0.61	1.31	3.59	2.30	-2.11	0.76
H18	-0.70	-0.70	2.56	-0.70	-0.70	2.56	-0.02	0.02	0.00	0.00
H19	1.02	-0.63	2.11	1.02	-0.63	2.11	0.00	0.00	-0.01	0.00
H20	-0.57	-3.75	-0.53	-0.57	-3.75	-0.53	0.01	0.00	0.00	0.00
H21	2.34	-3.48	-1.54	2.34	-3.48	-1.54	-0.02	-0.01	0.01	0.00
H22	1.80	0.95	0.43	1.80	0.95	0.43	-0.01	-0.02	0.01	0.00
H23	1.36	3.02	-0.87	1.36	3.02	-0.87	-0.01	-0.01	0.01	0.00

Sum of the work: 0.76 eV. Energy above the relaxed shape: 1.04 eV

C=C(C)CC(=N)OCO

atom	x (Å)	y (Å)	z (Å)	x0 (Å)	y0 (Å)	z0 (Å)	Fx (eV/Å)	Fy (eV/Å)	Fz (eV/Å)	work (eV)
C1	-1.15	0.90	-2.43	-1.10	0.85	-2.39	3.76	-1.23	3.11	0.19
C2	-0.66	-0.11	-1.54	-0.62	-0.13	-1.62	-1.32	1.47	-4.37	0.13
C3	-1.41	-1.46	-1.38	-1.36	-1.41	-1.38	-1.11	2.07	-1.94	0.02
C4	0.68	0.00	-0.85	0.70	0.00	-0.92	-1.08	-3.09	-3.03	0.10
C5	0.51	0.18	0.54	0.56	0.30	0.55	3.14	2.11	4.02	0.23
N6	-0.34	0.90	1.15	-0.44	0.82	1.15	0.99	-1.39	1.16	0.01
O7	1.73	-0.10	1.15	1.66	-0.05	1.23	-2.11	1.13	2.01	0.18
C8	1.59	0.39	2.71	1.66	0.33	2.61	4.02	-0.70	-2.86	0.30
O9	0.65	-0.36	3.26	0.72	-0.36	3.35	11.68	-6.21	4.63	0.62
H10	-2.12	0.71	-2.79	-2.06	0.76	-2.88	-0.87	0.36	-0.85	0.02
H11	-0.48	1.82	-2.63	-0.54	1.76	-2.55	-1.70	-1.61	0.30	0.11
H12	-2.48	-1.54	-1.97	-2.34	-1.40	-1.86	2.48	0.57	2.06	0.33
H13	-1.36	-1.39	-0.32	-1.50	-1.59	-0.32	-1.20	-1.64	1.15	0.25
H14	-0.81	-2.25	-1.81	-0.79	-2.26	-1.78	0.37	-0.28	0.27	0.01
H15	1.31	-0.95	-0.96	1.29	-0.91	-1.01	-0.76	1.21	-0.32	0.04
H16	1.19	0.84	-1.23	1.29	0.81	-1.36	0.88	0.85	-0.42	0.06
H17	-1.08	1.01	0.54	-1.17	1.04	0.47	-2.16	0.78	-1.45	0.16
H18	1.47	1.50	2.65	1.51	1.41	2.65	-0.43	-0.94	0.07	0.03
H19	2.66	0.14	2.99	2.65	0.05	2.98	-1.71	0.15	0.13	0.00
H20	-0.02	0.02	3.04	-0.13	-0.01	3.06	-12.86	6.40	-3.66	0.57

Sum of the work: 3.36 eV. Energy above the relaxed shape: 3.30 eV